Distorted molecules: computed positions (bohr) and forces (hartree/bohr, ±0.00018); atoms in the order of the SMILES, hydrogens last

## N#CCC1C=CNC=C1

Energy above the relaxed shape: 0.2219 hartree

atom x y z Fx Fy Fz
N1 0.275 6.977 1.940 0.1826 0.3758 0.1836
C2 -0.520 5.389 1.162 -0.1905 -0.4443 -0.2077
C3 -1.627 2.752 -0.149 0.1352 0.0304 -0.0165
C4 -1.019 0.154 1.018 0.1586 0.2364 0.1780
C5 2.183 0.217 1.163 -0.0317 -0.0782 -0.0452
C6 3.230 -1.718 -0.206 -0.1945 0.0448 -0.0009
N7 1.442 -3.205 -1.976 0.1180 0.0147 0.0147
C8 -0.970 -3.445 -1.387 -0.0227 0.0341 0.0255
C9 -2.146 -1.786 0.138 -0.1211 -0.1516 -0.0463
H10 -0.944 2.770 -2.207 -0.0002 0.0019 0.0293
H11 -3.327 3.318 -0.329 -0.1347 0.0204 -0.0049
H12 -1.174 0.707 3.390 -0.0138 -0.0225 -0.0563
H13 3.364 1.212 2.458 -0.0051 0.0126 0.0087
H14 4.959 -2.049 -0.496 0.1349 -0.0299 -0.0194
H15 2.579 -4.541 -2.842 -0.0314 0.0071 0.0066
H16 -2.147 -4.591 -2.361 -0.0233 -0.0496 -0.0297
H17 -4.253 -2.027 0.724 0.0399 -0.0019 -0.0196

## NCC/C=C\Cc1ccccc1

Energy above the relaxed shape: 0.0140 hartree

atom x y z Fx Fy Fz
N1 2.870 -3.628 1.714 0.0139 0.0126 -0.0142
C2 1.645 -4.435 3.975 -0.0003 -0.0264 0.0343
C3 -1.053 -3.499 4.084 -0.0065 0.0069 -0.0123
C4 -1.120 -0.674 4.275 0.0013 0.0021 0.0121
C5 -1.930 0.962 2.534 0.0121 0.0240 0.0238
C6 -2.873 0.366 0.014 -0.0124 0.0330 -0.0372
C7 -1.268 1.671 -2.107 -0.0503 0.0040 0.0350
C8 0.681 0.378 -3.112 0.0461 -0.0079 -0.0369
C9 2.238 1.497 -4.998 -0.0200 0.0340 0.0018
C10 1.692 4.048 -5.748 0.0061 -0.0327 0.0173
C11 -0.337 5.307 -4.600 0.0080 -0.0113 -0.0144
C12 -1.908 4.120 -2.900 0.0277 -0.0176 0.0039
H13 3.007 -1.713 1.777 -0.0032 0.0001 -0.0039
H14 4.701 -4.202 1.665 -0.0037 -0.0041 0.0007
H15 2.619 -3.817 5.748 -0.0041 -0.0035 -0.0095
H16 1.578 -6.541 4.053 0.0037 0.0138 -0.0027
H17 -2.030 -4.163 2.370 0.0015 0.0020 0.0077
H18 -2.015 -4.252 5.738 0.0006 -0.0046 0.0006
H19 -0.420 0.071 6.094 -0.0037 -0.0021 -0.0107
H20 -1.814 3.013 3.025 -0.0019 -0.0183 -0.0055
H21 -2.914 -1.594 -0.371 0.0002 -0.0213 -0.0016
H22 -4.848 1.078 -0.200 0.0120 -0.0045 0.0021
H23 1.107 -1.531 -2.530 -0.0013 -0.0015 0.0037
H24 3.826 0.541 -5.864 -0.0030 -0.0029 0.0030
H25 2.904 4.987 -7.111 -0.0038 -0.0008 0.0017
H26 -0.743 7.175 -5.164 -0.0035 0.0197 -0.0051
H27 -3.406 5.112 -2.031 -0.0156 0.0074 0.0062

## CC(C)C[C@@H](F)c1cccs1

Energy above the relaxed shape: 0.0103 hartree

atom x y z Fx Fy Fz
C1 -4.709 2.367 -1.311 -0.0058 -0.0071 -0.0013
C2 -1.990 1.755 -0.589 -0.0202 -0.0055 -0.0024
C3 -0.584 4.187 -0.639 0.0880 -0.0216 0.0149
C4 -1.945 0.440 1.979 0.0011 0.0014 0.0003
C5 0.653 -0.413 2.834 0.0006 0.0003 0.0004
F6 0.371 -1.559 5.203 -0.0002 0.0000 -0.0002
C7 1.913 -2.208 1.070 -0.0004 -0.0005 -0.0001
C8 4.224 -1.939 -0.053 0.0006 0.0006 -0.0001
C9 4.833 -3.970 -1.701 0.0007 -0.0002 -0.0003
C10 2.965 -5.747 -1.785 -0.0004 0.0001 0.0002
S11 0.468 -4.960 0.112 0.0000 0.0001 0.0001
H12 -4.795 3.262 -3.165 0.0002 -0.0003 0.0006
H13 -5.546 3.662 0.058 0.0001 0.0002 0.0003
H14 -5.868 0.665 -1.366 -0.0014 0.0002 -0.0003
H15 -1.224 0.445 -1.993 0.0013 0.0021 -0.0001
H16 -1.017 5.454 0.858 -0.0126 0.0118 0.0108
H17 -0.541 5.111 -2.420 -0.0086 0.0088 -0.0156
H18 1.610 3.748 -0.290 -0.0424 0.0096 -0.0068
H19 -2.706 1.707 3.421 -0.0001 0.0000 0.0002
H20 -3.166 -1.226 1.928 0.0000 0.0003 -0.0006
H21 1.909 1.196 3.118 0.0000 0.0000 -0.0003
H22 5.440 -0.336 0.295 -0.0003 -0.0002 0.0000
H23 6.573 -4.116 -2.756 -0.0004 0.0002 0.0003
H24 2.931 -7.486 -2.840 0.0001 -0.0002 -0.0002